Isomers (computed, gas phase, 298.15 K, from a machine-learned potential, ±0.008 eV)

C4H9ClN2

isomer: enthalpy above the lowest of these (eV)
C/N=C(/N)CCCl: 0.119
C/N=C(\N)CCCl: 0.000

C6H6N2O4

N#CC/C=C\C(=O)OC[N+](=O)[O-]: 0.068
N#CC/C=C/C(=O)OC[N+](=O)[O-]: 0.000